Effects of one substituent (computed, gas phase, 298.15 K, ±2 kJ/mol)

Bond dissociation enthalpy:

substituent,molecule,product,bond dissociation enthalpy (kJ/mol)
vinyl,C=CC[SiH2]CC=C,C=C[CH][SiH2]CC=C + [H],364
formyl,C=CC[SiH2]CC=O,C=CC[SiH2][CH]C=O + [H],396
methyl,C=CC[SiH2]CC,C=CC[SiH2][CH]C + [H],406
trimethylsilyl,C=CC[SiH2]C[Si](C)(C)C,C=CC[SiH2][CH][Si](C)(C)C + [H],415
silyl,C=CC[SiH2]C[SiH3],C=CC[SiH2][CH][SiH3] + [H],416
H,C=CC[SiH2]C,[CH2][SiH2]CC=C + [H],424

Deprotonation enthalpy:

substituent,molecule,product,deprotonation enthalpy (kJ/mol)
nitro,O=C(OC[N+](=O)[O-])c1cccc([N+](=O)[O-])c1,O=C(O[CH-][N+](=O)[O-])c1cccc([N+](=O)[O-])c1,1440
cyano,N#Cc1cccc(C(=O)OC[N+](=O)[O-])c1,N#Cc1cccc(C(=O)O[CH-][N+](=O)[O-])c1,1441
formyl,O=Cc1cccc(C(=O)OC[N+](=O)[O-])c1,O=Cc1cccc(C(=O)O[CH-][N+](=O)[O-])c1,1448
trifluoromethyl,O=C(OC[N+](=O)[O-])c1cccc(C(F)(F)F)c1,O=C(O[CH-][N+](=O)[O-])c1cccc(C(F)(F)F)c1,1448
bromo,O=C(OC[N+](=O)[O-])c1cccc(Br)c1,O=C(O[CH-][N+](=O)[O-])c1cccc(Br)c1,1454
acetamido,CC(=O)Nc1cccc(C(=O)OC[N+](=O)[O-])c1,CC(=O)Nc1cccc(C(=O)O[CH-][N+](=O)[O-])c1,1454
hydroxy,O=C(OC[N+](=O)[O-])c1cccc(O)c1,O=C(O[CH-][N+](=O)[O-])c1cccc(O)c1,1459
hydroxymethyl,O=C(OC[N+](=O)[O-])c1cccc(CO)c1,O=C(O[CH-][N+](=O)[O-])c1cccc(CO)c1,1459
methoxy,COc1cccc(C(=O)OC[N+](=O)[O-])c1,COc1cccc(C(=O)O[CH-][N+](=O)[O-])c1,1462
tert-butyl,CC(C)(C)c1cccc(C(=O)OC[N+](=O)[O-])c1,CC(C)(C)c1cccc(C(=O)O[CH-][N+](=O)[O-])c1,1466
cyclopropyl,O=C(OC[N+](=O)[O-])c1cccc(C2CC2)c1,O=C(O[CH-][N+](=O)[O-])c1cccc(C2CC2)c1,1466
amino,Nc1cccc(C(=O)OC[N+](=O)[O-])c1,Nc1cccc(C(=O)O[CH-][N+](=O)[O-])c1,1469

substituent,molecule,product,deprotonation enthalpy (kJ/mol)
nitro,CC(=O)OCC(N)C[N+](=O)[O-],CC(=O)OCC(N)[CH-][N+](=O)[O-],1453
formyl,CC(=O)OCC(N)CC=O,CC(=O)OCC(N)[CH-]C=O,1485
acetyl,CC(=O)CC(N)COC(C)=O,CC(=O)[CH-]C(N)COC(C)=O,1496
carboxy,CC(=O)OCC(N)CC(=O)O,CC(=O)OCC(N)[CH-]C(=O)O,1508
methoxycarbonyl,COC(=O)CC(N)COC(C)=O,COC(=O)[CH-]C(N)COC(C)=O,1518
cyano,CC(=O)OCC(N)CC#N,CC(=O)OCC(N)[CH-]C#N,1524
carbamoyl,CC(=O)OCC(N)CC(N)=O,CC(=O)OCC(N)[CH-]C(N)=O,1534